Tautomers (computed, gas phase, 298.15 K, machine-learned potential, ±0.4 kcal/mol)

| tautomer A | tautomer B | ΔH (A to B) (kcal/mol) | ΔG (A to B) (kcal/mol) | B at equilibrium (%) |
| --- | --- | --- | --- | --- |
| CC1C=CN=CC1=S | Cc1ccncc1S | -29.3 | -29.4 | >99 |
| Cc1c[nH]ccc1=O | Cc1cnccc1O | -2.0 | -2.0 | 97 |
| CC1C=NC=CC1=O | Cc1cnccc1O | -21.3 | -20.8 | >99 |
| CC1C=NC=CC1=S | Cc1cnccc1S | -26.1 | -26.4 | >99 |
| Cc1c[nH]ccc1=S | Cc1cnccc1S | -4.7 | -5.5 | >99 |
| Fc1c[nH]ccc1=S | Fc1cnccc1S | -9.1 | -9.4 | >99 |
| FC1C=NC=CC1=S | Fc1cnccc1S | -30.4 | -30.3 | >99 |